Bond dissociation enthalpies (calculated, isolated molecules, 298.15 K, some bonds left out, from a machine-learned potential, ±0.5 kcal/mol)

**Clc1cocc1Br**

bond	radicals formed	bond dissociation enthalpy (kcal/mol)
C-Cl	[Cl] + Brc1[c]coc1	101.3
C-Br	Clc1[c]coc1 + [Br]	87.0
C-H	Clc1[c]occ1Br + [H]	121.6
C-H	Clc1co[c]c1Br + [H]	121.5

**NCc1ccc(F)cn1**

bond	radicals formed	bond dissociation enthalpy (kcal/mol)
C-N	[NH2] + [CH2]c1ccc(F)cn1	74.9
C-C	[CH2]N + Fc1cc[c]nc1	93.1
C-F	NCc1cc[c]cn1 + [F]	125.6
N-H	[NH]Cc1ccc(F)cn1 + [H]	99.5
C-H	N[CH]c1ccc(F)cn1 + [H]	77.1
C-H	NCc1[c]cc(F)cn1 + [H]	113.0
C-H	NCc1c[c]c(F)cn1 + [H]	114.2
C-H	NCc1ccc(F)[c]n1 + [H]	107.9

**C#CCC(C)(C)F**

bond	radicals formed	bond dissociation enthalpy (kcal/mol)
C-C	[C]#C + [CH2]C(C)(C)F	126.8
C-C	C#C[CH2] + C[C](C)F	79.6
C-C	C#CC[C](C)F + [CH3]	92.5
C-F	C#CC[C](C)C + [F]	117.2
C-H	[C]#CCC(C)(C)F + [H]	133.4
C-H	C#C[CH]C(C)(C)F + [H]	90.9
C-H	C#CCC([CH2])(C)F + [H]	103.6

**Cn1cncc1[N+](=O)[O-]**

bond	radicals formed	bond dissociation enthalpy (kcal/mol)
C-N	[CH3] + O=[N+]([O-])C1=CN=C[N]1	84.5
C-H	[CH2]n1cncc1[N+](=O)[O-] + [H]	96.3
C-H	Cn1[c]ncc1[N+](=O)[O-] + [H]	117.5
C-H	Cn1cn[c]c1[N+](=O)[O-] + [H]	118.5
C-N	Cn1[c]cnc1 + O=[N+][O-]	77.7

**C#CC1CCC(F)C1**

bond	radicals formed	bond dissociation enthalpy (kcal/mol)
C-C	[C]#C + FC1C[CH]CC1	121.7
C-F	C#CC1C[CH]CC1 + [F]	112.4
C-H	[C]#CC1CCC(F)C1 + [H]	133.1
C-H	C#C[C]1CCC(F)C1 + [H]	85.0
C-H	C#CC1[CH]CC(F)C1 + [H]	97.8
C-H	C#CC1C[CH]C(F)C1 + [H]	97.4
C-H	C#CC1CC[C](F)C1 + [H]	98.9
C-H	C#CC1[CH]C(F)CC1 + [H]	99.1

**C=CCCC(=O)NO**

bond	radicals formed	bond dissociation enthalpy (kcal/mol)
C-C	[CH]=C + [CH2]CC(=O)NO	101.1
C-C	[CH2]C=C + [CH2]C(=O)NO	71.5
C-N	C=CCC[C]=O + [NH]O	78.4
N-O	C=CCCC([NH])=O + [OH]	70.8
C-H	[CH]=CCCC(=O)NO + [H]	111.9
C-H	C=[C]CCC(=O)NO + [H]	107.8
C-H	C=C[CH]CC(=O)NO + [H]	85.2
C-H	C=CC[CH]C(=O)NO + [H]	94.4
N-H	C=CCCC(=O)[N]O + [H]	85.4
O-H	C=CCCC(=O)N[O] + [H]	78.3